**Deprotonation enthalpies, computed (isolated molecules, 298.15 K, ±1.9 kJ/mol)**

O=Cc1cscc1S

| ion formed | atom | deprotonation enthalpy (kJ/mol) |
| --- | --- | --- |
| O=Cc1cscc1[S-] | S | 1389.5 |

O=C1CC(S)CN1Br

| ion formed | atom | deprotonation enthalpy (kJ/mol) |
| --- | --- | --- |
| O=C1CC([S-])CN1Br | S | 1409.1 |
| O=C1[CH-]C(S)CN1Br | C | 1478.0 |

C=CC1CC(F)C(=O)O1

| ion formed | atom | deprotonation enthalpy (kJ/mol) |
| --- | --- | --- |
| C=CC1C[C-](F)C(=O)O1 | C | 1530.7 |